Computed conformers of Cc1cccc(S(N)(=O)=O)n1 (gas phase, atoms numbered as in the SMILES, hydrogens last, machine-learned potential, ±0.4 kJ/mol):

conformer: shape, relative energy (kJ/mol)
1: C5-C6-S7-N8 -140°; C6-S7-N8-H18 70°, 0.0
2: C5-C6-S7-N8 124°; C6-S7-N8-H18 101°, 6.5
3: C5-C6-S7-N8 0°; C6-S7-N8-H18 -117°, 16.2